**Conformers (computed, gas phase, atoms numbered as in the SMILES, hydrogens last, machine-learned potential, ±0.004 eV)**

O=C(NB(O)O)N[N+](=O)[O-]:

conformer,shape,energy above the lowest (eV)
1,O1-C2-N3-B4 0°; C2-N3-B4-O5 -180°; N3-B4-O5-H12 180°; N3-B4-O6-H13 0°; O1-C2-N7-N8 172°; hydrogen bond N3-H···O10 1.94 Å; hydrogen bond O6-H···O1 1.92 Å,0.000
2,O1-C2-N3-B4 172°; C2-N3-B4-O5 -178°; N3-B4-O5-H12 180°; N3-B4-O6-H13 -179°; O1-C2-N7-N8 -16°; hydrogen bond N7-H···O6 1.93 Å,0.485
3,O1-C2-N3-B4 -156°; C2-N3-B4-O5 23°; N3-B4-O5-H12 -176°; N3-B4-O6-H13 15°; O1-C2-N7-N8 -136°,0.496
4,O1-C2-N3-B4 -159°; C2-N3-B4-O5 15°; N3-B4-O5-H12 -173°; N3-B4-O6-H13 -173°; O1-C2-N7-N8 -131°,0.532

CC(=O)OC1=C[C@H](OC(F)(F)F)C1:

conformer,shape,energy above the lowest (eV)
1,C1-C2-O4-C5 180°; C2-O4-C5-C6 1°; C6-C7-O8-C9 173°; C7-O8-C9-F10 -64°,0.000
2,C1-C2-O4-C5 180°; C2-O4-C5-C6 2°; C6-C7-O8-C9 87°; C7-O8-C9-F10 65°,0.012
3,C1-C2-O4-C5 -177°; C2-O4-C5-C6 178°; C6-C7-O8-C9 172°; C7-O8-C9-F10 -64°,0.054
4,C1-C2-O4-C5 -178°; C2-O4-C5-C6 178°; C6-C7-O8-C9 86°; C7-O8-C9-F10 -55°,0.056

O=C(O)CCC(=O)OCC(F)F:

conformer,shape,energy above the lowest (eV)
1,O1-C2-O3-H13 1°; O1-C2-C4-C5 -8°; C2-C4-C5-C6 -66°; C4-C5-C6-O7 -17°; C5-C6-O8-C9 -178°,0.000
2,O1-C2-O3-H13 1°; O1-C2-C4-C5 -6°; C2-C4-C5-C6 -65°; C4-C5-C6-O7 -23°; C5-C6-O8-C9 180°,0.013
3,O1-C2-O3-H13 0°; O1-C2-C4-C5 -3°; C2-C4-C5-C6 179°; C4-C5-C6-O7 -5°; C5-C6-O8-C9 -179°,0.049
4,O1-C2-O3-H13 0°; O1-C2-C4-C5 9°; C2-C4-C5-C6 67°; C4-C5-C6-O7 15°; C5-C6-O8-C9 -179°,0.064
5,O1-C2-O3-H13 1°; O1-C2-C4-C5 -3°; C2-C4-C5-C6 -59°; C4-C5-C6-O7 155°; C5-C6-O8-C9 178°,0.094

CC(=O)C[C@H]1O[C@@H]1CN:

conformer,shape,energy above the lowest (eV)
1,C1-C2-C4-C5 97°; C2-C4-C5-O6 -35°; O6-C7-C8-N9 -43°; C7-C8-N9-H19 63°,0.000
2,C1-C2-C4-C5 179°; C2-C4-C5-O6 -161°; O6-C7-C8-N9 77°; C7-C8-N9-H19 -65°,0.014
3,C1-C2-C4-C5 -172°; C2-C4-C5-O6 -156°; O6-C7-C8-N9 -41°; C7-C8-N9-H19 -179°,0.020
4,C1-C2-C4-C5 96°; C2-C4-C5-O6 -36°; O6-C7-C8-N9 73°; C7-C8-N9-H19 62°,0.021
5,C1-C2-C4-C5 -178°; C2-C4-C5-O6 -162°; O6-C7-C8-N9 70°; C7-C8-N9-H19 64°,0.021

NC(=O)/C=C/Cc1ccccc1:

conformer,shape,energy above the lowest (eV)
1,H13-N1-C2-O3 -179°; N1-C2-C4-C5 180°; C4-C5-C6-C7 0°; C5-C6-C7-C8 -89°,0.000
2,H13-N1-C2-O3 -5°; N1-C2-C4-C5 -179°; C4-C5-C6-C7 -119°; C5-C6-C7-C8 -93°,0.045
3,H13-N1-C2-O3 158°; N1-C2-C4-C5 -18°; C4-C5-C6-C7 -119°; C5-C6-C7-C8 56°,0.074
4,H13-N1-C2-O3 9°; N1-C2-C4-C5 -22°; C4-C5-C6-C7 -121°; C5-C6-C7-C8 -98°,0.075

NC(=O)/C=C\Cc1ccccc1:

conformer,shape,energy above the lowest (eV)
1,H13-N1-C2-O3 -170°; N1-C2-C4-C5 -163°; C4-C5-C6-C7 -107°; C5-C6-C7-C8 -99°,0.000
2,H13-N1-C2-O3 171°; N1-C2-C4-C5 168°; C4-C5-C6-C7 105°; C5-C6-C7-C8 94°,0.001